Distorted molecules: calculated positions (Å) and forces (eV/Å, ±0.009); atoms in the order of the SMILES, hydrogens last

C=C[C@@H](CC(=O)O)C[C@H](C=C)[C@@H]1CO1

Energy above the relaxed shape: 10.379 eV

atom x y z Fx Fy Fz
C1 -2.454 -2.606 -0.725 -3.851 -1.743 -1.110
C2 -1.860 -1.483 -1.090 -12.887 -2.247 -5.638
C3 -0.759 -1.064 -0.640 14.004 2.739 6.086
C4 0.388 -0.778 -1.622 -9.991 -2.818 -5.803
C5 -0.196 0.233 -2.725 21.224 -11.489 2.806
O6 -1.036 0.842 -2.760 -17.972 11.981 -1.596
O7 1.006 0.390 -3.542 -0.610 -2.110 2.144
C8 -0.792 0.171 0.226 -2.294 2.457 0.451
C9 0.638 0.934 0.758 -7.407 -7.952 8.543
C10 1.317 -0.266 1.529 -23.788 7.224 6.250
C11 2.361 -0.572 1.325 25.276 -6.760 -7.228
C12 0.174 1.975 1.646 0.387 3.764 0.248
C13 0.936 2.484 2.856 1.629 -6.993 -1.220
O14 -0.295 1.724 2.913 -0.191 -0.310 1.463
H15 -3.599 -2.926 -1.109 3.426 1.015 1.039
H16 -1.978 -3.300 -0.074 0.274 -0.528 0.481
H17 -2.627 -0.884 -1.755 2.101 -0.534 1.098
H18 -0.309 -1.938 0.013 -0.620 1.464 -0.781
H19 0.155 -1.666 -2.314 1.891 0.432 0.742
H20 1.305 -0.610 -1.399 5.604 0.896 1.634
H21 0.792 0.964 -4.213 -0.658 2.194 -2.547
H22 -1.382 0.955 -0.449 1.090 -1.252 1.743
H23 -1.479 -0.165 1.053 0.786 1.188 -0.159
H24 0.983 1.131 -0.062 4.857 2.794 -8.422
H25 0.713 -0.834 2.475 1.205 2.079 -2.687
H26 3.018 -0.205 0.353 -1.578 -0.386 2.462
H27 2.962 -1.305 1.846 -0.225 -0.256 0.120
H28 -0.456 2.797 1.211 0.754 -0.859 -0.247
H29 1.849 1.810 3.252 -2.091 1.854 -1.098
H30 0.939 3.447 3.069 -0.344 4.156 1.228

NC(=O)CSC[C@@H]1CO1

Energy above the relaxed shape: 0.372 eV

atom x y z Fx Fy Fz
N1 1.405 -1.782 -1.413 2.823 0.764 1.991
C2 1.555 -0.488 -0.903 -2.753 -1.458 -1.998
O3 2.366 -0.115 -0.129 2.153 0.135 1.548
C4 0.540 0.498 -1.426 -1.146 -0.342 -2.119
S5 -1.240 -0.092 -1.465 1.460 0.174 0.112
C6 -1.374 -0.479 0.287 -1.456 0.240 0.248
C7 -1.403 0.750 1.142 -0.401 1.336 0.380
C8 -0.184 1.221 1.787 0.101 -0.777 0.895
O9 -1.253 0.547 2.570 0.676 0.357 -1.290
H10 2.059 -2.471 -0.985 -1.190 0.760 -0.793
H11 0.565 -2.048 -1.848 -0.868 -0.326 -0.393
H12 0.594 1.415 -0.900 0.105 0.675 0.778
H13 0.780 0.757 -2.489 -0.212 -0.394 0.743
H14 -2.357 -0.967 0.386 0.362 -0.062 -0.055
H15 -0.615 -1.154 0.646 0.361 -0.312 -0.049
H16 -2.152 1.553 0.890 0.661 -1.119 0.119
H17 0.747 0.634 1.701 -0.618 0.349 0.011
H18 -0.061 2.262 2.055 -0.058 0.001 -0.128

FC(F)/C=C/[C@@H]1C[C@H]1c1ccc(Cl)cc1

Energy above the relaxed shape: 1.629 eV

atom x y z Fx Fy Fz
F1 0.045 0.499 5.148 -0.854 -0.281 -0.420
C2 -1.160 0.336 4.463 1.024 -2.679 0.953
F3 -1.550 -1.023 4.590 0.667 1.374 -0.088
C4 -0.968 0.677 3.073 -0.333 0.380 -3.596
C5 -1.265 -0.141 1.966 0.903 1.541 5.397
C6 -1.021 0.252 0.666 0.568 2.280 -4.902
C7 -1.895 -0.344 -0.526 -2.990 -0.247 1.907
C8 -0.544 -0.757 -0.373 2.380 -0.465 -0.165
C9 0.485 -0.366 -1.403 1.951 -0.181 0.031
C10 1.811 0.062 -1.074 -3.734 -0.855 4.402
C11 2.711 0.369 -2.013 4.561 2.526 0.397
C12 2.407 0.364 -3.314 -3.020 -1.795 -3.461
Cl13 3.563 0.729 -4.573 -0.300 0.103 0.540
C14 1.078 -0.151 -3.744 4.664 1.254 0.674
C15 0.257 -0.577 -2.768 -1.981 0.918 0.901
H16 -1.883 0.854 5.022 -0.876 0.925 0.476
H17 -0.604 1.738 2.910 -0.469 -1.410 0.097
H18 -1.544 -1.149 2.188 -0.378 -0.452 -0.034
H19 -0.658 1.314 0.413 -0.622 -1.722 0.810
H20 -2.772 -0.983 -0.152 1.597 0.835 -0.781
H21 -2.151 0.322 -1.319 -0.092 0.427 -0.283
H22 -0.356 -1.738 0.014 -0.031 -0.424 0.242
H23 1.970 0.179 0.068 0.244 -0.105 -2.146
H24 3.736 0.843 -1.765 -1.727 -1.133 -0.066
H25 0.917 -0.245 -4.784 -0.457 -0.034 -0.748
H26 -0.744 -0.777 -3.068 -0.697 -0.778 -0.134